**Conformers (computed, gas phase, atoms numbered as in the SMILES, hydrogens last, machine-learned potential, ±0.4 kJ/mol)**

**C=C[C@H](O/C=C/NC(C)=O)c1ccc(OC)cc1**

conformer	shape	ΔE (kJ/mol)
1	C1-C2-C3-O4 134°; C2-C3-O4-C5 164°; C3-O4-C5-C6 2°; C5-C6-N7-C8 -179°; C6-N7-C8-C9 178°	0.0
2	C1-C2-C3-O4 0°; C2-C3-O4-C5 167°; C3-O4-C5-C6 -1°; C5-C6-N7-C8 -180°; C6-N7-C8-C9 -179°	0.8
3	C1-C2-C3-O4 1°; C2-C3-O4-C5 170°; C3-O4-C5-C6 158°; C5-C6-N7-C8 6°; C6-N7-C8-C9 177°	5.2
4	C1-C2-C3-O4 6°; C2-C3-O4-C5 82°; C3-O4-C5-C6 -10°; C5-C6-N7-C8 -180°; C6-N7-C8-C9 -178°	6.4
5	C1-C2-C3-O4 1°; C2-C3-O4-C5 170°; C3-O4-C5-C6 0°; C5-C6-N7-C8 -149°; C6-N7-C8-C9 -4°	6.8

**C=C[C@H](O/C=C/O)C(C)=O**

conformer	shape	ΔE (kJ/mol)
1	C1-C2-C3-O4 4°; C2-C3-O4-C5 168°; C3-O4-C5-C6 3°; C5-C6-O7-H17 2°; C2-C3-C8-C9 88°	0.0
2	C1-C2-C3-O4 8°; C2-C3-O4-C5 81°; C3-O4-C5-C6 134°; C5-C6-O7-H17 0°; C2-C3-C8-C9 103°	4.1
3	C1-C2-C3-O4 2°; C2-C3-O4-C5 166°; C3-O4-C5-C6 145°; C5-C6-O7-H17 163°; C2-C3-C8-C9 91°	4.6
4	C1-C2-C3-O4 6°; C2-C3-O4-C5 82°; C3-O4-C5-C6 -9°; C5-C6-O7-H17 147°; C2-C3-C8-C9 103°	5.4
5	C1-C2-C3-O4 -140°; C2-C3-O4-C5 171°; C3-O4-C5-C6 139°; C5-C6-O7-H17 0°; C2-C3-C8-C9 76°	7.0

**C=C[C@H](O/C=C\O)C1CC1**

conformer	shape	ΔE (kJ/mol)
1	C1-C2-C3-O4 -121°; C2-C3-O4-C5 69°; C3-O4-C5-C6 142°; C5-C6-O7-H17 0°; C2-C3-C8-C9 -157°	0.0
2	C1-C2-C3-O4 8°; C2-C3-O4-C5 78°; C3-O4-C5-C6 154°; C5-C6-O7-H17 -2°; C2-C3-C8-C9 -156°	1.4
3	C1-C2-C3-O4 -123°; C2-C3-O4-C5 70°; C3-O4-C5-C6 154°; C5-C6-O7-H17 0°; C2-C3-C8-C9 86°	2.6
4	C1-C2-C3-O4 12°; C2-C3-O4-C5 76°; C3-O4-C5-C6 158°; C5-C6-O7-H17 -1°; C2-C3-C8-C9 -26°	4.2
5	C1-C2-C3-O4 -9°; C2-C3-O4-C5 -76°; C3-O4-C5-C6 -142°; C5-C6-O7-H17 1°; C2-C3-C8-C9 -158°	5.4

**C=C[C@H](O/C=C/O)[C@H]1CO1**

conformer	shape	ΔE (kJ/mol)
1	C1-C2-C3-O4 -133°; C2-C3-O4-C5 151°; C3-O4-C5-C6 -129°; C5-C6-O7-H17 0°; C2-C3-C8-C9 93°	0.0
2	C1-C2-C3-O4 -119°; C2-C3-O4-C5 68°; C3-O4-C5-C6 129°; C5-C6-O7-H17 0°; C2-C3-C8-C9 -36°	0.4
3	C1-C2-C3-O4 -2°; C2-C3-O4-C5 167°; C3-O4-C5-C6 137°; C5-C6-O7-H17 -173°; C2-C3-C8-C9 -142°	1.8
4	C1-C2-C3-O4 -140°; C2-C3-O4-C5 79°; C3-O4-C5-C6 -7°; C5-C6-O7-H17 -4°; C2-C3-C8-C9 104°	3.2
5	C1-C2-C3-O4 -133°; C2-C3-O4-C5 165°; C3-O4-C5-C6 130°; C5-C6-O7-H17 -3°; C2-C3-C8-C9 -148°	3.3

**C=C[C@H](O/C=C\O)[C@H]1CO1**

conformer	shape	ΔE (kJ/mol)
1	C1-C2-C3-O4 0°; C2-C3-O4-C5 108°; C3-O4-C5-C6 90°; C5-C6-O7-H17 -5°; C2-C3-C8-C9 102°; hydrogen bond O7-H···O10 1.88 Å	0.0
2	C1-C2-C3-O4 -5°; C2-C3-O4-C5 164°; C3-O4-C5-C6 139°; C5-C6-O7-H17 1°; C2-C3-C8-C9 -143°	8.7
3	C1-C2-C3-O4 -120°; C2-C3-O4-C5 -64°; C3-O4-C5-C6 144°; C5-C6-O7-H17 -1°; C2-C3-C8-C9 -36°	11.5
4	C1-C2-C3-O4 -133°; C2-C3-O4-C5 165°; C3-O4-C5-C6 -169°; C5-C6-O7-H17 2°; C2-C3-C8-C9 -143°	14.9
5	C1-C2-C3-O4 -10°; C2-C3-O4-C5 -73°; C3-O4-C5-C6 -145°; C5-C6-O7-H17 0°; C2-C3-C8-C9 -144°	15.2

**C=C[C@H](O/C=C\O)[C@@H]1CO1**

conformer	shape	ΔE (kJ/mol)
1	C1-C2-C3-O4 -123°; C2-C3-O4-C5 72°; C3-O4-C5-C6 131°; C5-C6-O7-H17 -2°; C2-C3-C8-C9 -91°	0.0
2	C1-C2-C3-O4 -126°; C2-C3-O4-C5 168°; C3-O4-C5-C6 -147°; C5-C6-O7-H17 1°; C2-C3-C8-C9 -89°	0.9
3	C1-C2-C3-O4 -6°; C2-C3-O4-C5 159°; C3-O4-C5-C6 138°; C5-C6-O7-H17 1°; C2-C3-C8-C9 24°	3.1